Relaxed molecules, calculated positions (Å). Atoms in the order of the SMILES, hydrogens last

# COC/C=C/C=C/C=C\C1CC1

atom x y z
C1 -1.84 3.55 -2.84
O2 -0.78 3.30 -3.74
C3 -0.25 1.99 -3.59
C4 0.50 1.83 -2.31
C5 0.22 0.89 -1.39
C6 0.94 0.71 -0.15
C7 0.63 -0.23 0.76
C8 1.33 -0.39 2.02
C9 1.02 -1.30 2.96
C10 -0.10 -2.27 2.85
C11 0.09 -3.67 3.34
C12 -0.02 -3.41 1.87
H13 -1.51 3.47 -1.80
H14 -2.66 2.84 -3.00
H15 -2.19 4.55 -3.04
H16 -1.05 1.24 -3.65
H17 0.42 1.86 -4.44
H18 1.31 2.53 -2.13
H19 -0.60 0.20 -1.58
H20 1.75 1.40 0.05
H21 -0.19 -0.91 0.56
H22 2.16 0.29 2.20
H23 1.60 -1.32 3.87
H24 -1.09 -1.86 2.99
H25 -0.73 -4.16 3.84
H26 1.07 -3.92 3.73
H27 -0.92 -3.72 1.36
H28 0.89 -3.48 1.28

# CO/C(Cc1ccco1)=N/COc1ccccc1

atom x y z
C1 0.42 -3.53 -1.47
O2 -0.42 -2.44 -1.85
C3 0.15 -1.22 -1.84
C4 -0.86 -0.17 -2.21
C5 -1.67 0.23 -1.03
C6 -1.96 -0.36 0.16
C7 -2.80 0.56 0.86
C8 -2.95 1.63 0.05
O9 -2.26 1.46 -1.11
N10 1.38 -1.09 -1.53
C11 1.97 0.22 -1.54
O12 1.24 1.22 -0.85
C13 1.17 1.13 0.51
C14 1.72 0.09 1.26
C15 1.57 0.10 2.64
C16 0.89 1.12 3.28
C17 0.35 2.16 2.53
C18 0.48 2.16 1.15
H19 -0.21 -4.41 -1.53
H20 1.27 -3.61 -2.15
H21 0.79 -3.38 -0.46
H22 -1.50 -0.58 -2.99
H23 -0.35 0.71 -2.61
H24 -1.61 -1.32 0.49
H25 -3.23 0.44 1.85
H26 -3.49 2.56 0.14
H27 2.97 0.14 -1.10
H28 2.07 0.60 -2.55
H29 2.22 -0.73 0.77
H30 2.00 -0.71 3.22
H31 0.79 1.12 4.36
H32 -0.19 2.96 3.01
H33 0.06 2.95 0.54